# Computed bonds broken and formed (isolated molecules, 298.15 K, bond dissociation enthalpies in kcal/mol, from a machine-learned potential, ±0.4 kcal/mol)

N#CCCCl + chlorine (ClCl) → hydrogen chloride (Cl) + N#CC(Cl)CCl; broken H-C in N#CCCCl 94.0, Cl-Cl in chlorine (ClCl) 57.8; formed H-Cl in hydrogen chloride (Cl) 103.0, C-Cl in N#CC(Cl)CCl 71.3; ΔH 151.8 - 174.3 = -22.5 kcal/mol